Conformers, computed (isolated molecules, atoms numbered as in the SMILES, hydrogens last, ±0.004 eV):

O=C(N[C@@H]1CCNO1)[C@H]1CC[C@@H]2CCC[C@H]2C1

conformer: shape, energy above the lowest (eV)
1: O1-C2-N3-C4 -7°; C2-N3-C4-C5 57°; O1-C2-C9-C10 -56°; C2 on C9 equatorial; C13 on C12 equatorial; C15 on C16 equatorial; hydrogen bond N7-H···O1 2.10 Å, 0.000
2: O1-C2-N3-C4 8°; C2-N3-C4-C5 -80°; O1-C2-C9-C10 -61°; C2 on C9 equatorial; C13 on C12 equatorial; C15 on C16 equatorial, 0.087
3: O1-C2-N3-C4 8°; C2-N3-C4-C5 -81°; O1-C2-C9-C10 64°; C2 on C9 equatorial; C13 on C12 equatorial; C15 on C16 equatorial, 0.117
4: O1-C2-N3-C4 -12°; C2-N3-C4-C5 49°; O1-C2-C9-C10 -48°; C2 on C9 equatorial; C13 on C12 equatorial; C15 on C16 equatorial, 0.130
5: O1-C2-N3-C4 -5°; C2-N3-C4-C5 -74°; O1-C2-C9-C10 103°; C2 on C9 equatorial; C13 on C12 equatorial; C15 on C16 equatorial, 0.175

O=C(O)c1ccc(C(F)(F)F)s1

1: O1-C2-O3-H13 0°; O1-C2-C4-C5 0°; C6-C7-C8-F9 1°, 0.000
2: O1-C2-O3-H13 0°; O1-C2-C4-C5 180°; C6-C7-C8-F9 0°, 0.001
3: O1-C2-O3-H13 180°; O1-C2-C4-C5 179°; C6-C7-C8-F9 -5°, 0.256

C/N=C(/CCl)CC(C)=O

1: N2-C3-C4-Cl5 121°; N2-C3-C6-C7 91°; C3-C6-C7-C8 -169°, 0.000
2: N2-C3-C4-Cl5 122°; N2-C3-C6-C7 95°; C3-C6-C7-C8 179°, 0.002
3: N2-C3-C4-Cl5 -123°; N2-C3-C6-C7 58°; C3-C6-C7-C8 49°, 0.010
4: N2-C3-C4-Cl5 -113°; N2-C3-C6-C7 -103°; C3-C6-C7-C8 103°, 0.052
5: N2-C3-C4-Cl5 -119°; N2-C3-C6-C7 100°; C3-C6-C7-C8 -46°, 0.071

C/N=C(\CCl)CC(C)=O

1: N2-C3-C4-Cl5 95°; N2-C3-C6-C7 111°; C3-C6-C7-C8 -173°, 0.000
2: N2-C3-C4-Cl5 -101°; N2-C3-C6-C7 -98°; C3-C6-C7-C8 95°, 0.011
3: N2-C3-C4-Cl5 82°; N2-C3-C6-C7 -124°; C3-C6-C7-C8 81°, 0.048
4: N2-C3-C4-Cl5 -89°; N2-C3-C6-C7 4°; C3-C6-C7-C8 75°, 0.067

CC[C@@H](O)CSC

1: C1-C2-C3-O4 60°; C2-C3-O4-H14 167°; C2-C3-C5-S6 -175°; C3-C5-S6-C7 -72°, 0.000
2: C1-C2-C3-O4 172°; C2-C3-O4-H14 168°; C2-C3-C5-S6 -175°; C3-C5-S6-C7 -72°, 0.027
3: C1-C2-C3-O4 -62°; C2-C3-O4-H14 169°; C2-C3-C5-S6 -178°; C3-C5-S6-C7 -72°, 0.037
4: C1-C2-C3-O4 61°; C2-C3-O4-H14 170°; C2-C3-C5-S6 177°; C3-C5-S6-C7 153°, 0.061
5: C1-C2-C3-O4 175°; C2-C3-O4-H14 -179°; C2-C3-C5-S6 -171°; C3-C5-S6-C7 99°, 0.078

OB(O)[C@@H]1[C@@H]2CCN[C@H]2O[C@H]1C(F)F

1: H15-O1-B2-O3 178°; O1-B2-O3-H16 -1°; O1-B2-C4-C5 -104°; O10-C11-C12-F13 -64°, 0.000
2: H15-O1-B2-O3 -1°; O1-B2-O3-H16 179°; O1-B2-C4-C5 88°; O10-C11-C12-F13 -62°, 0.060
3: H15-O1-B2-O3 0°; O1-B2-O3-H16 -1°; O1-B2-C4-C5 -82°; O10-C11-C12-F13 -170°, 0.075
4: H15-O1-B2-O3 -1°; O1-B2-O3-H16 0°; O1-B2-C4-C5 96°; O10-C11-C12-F13 180°, 0.111